Electron affinities of radicals, calculated (isolated molecules, 298.15 K, machine-learned potential, ±0.02 eV)

radical: anion; electron affinity (eV)
C1CC23NCSCCC2CCC3[N]1: C1CC23NCSCCC2CCC3[N-]1; 0.968